**Geometry, calculated (gas phase, Å, at the energy minimum)**

**C[N+](C)([O-])CCO, C4H11NO2**

Rotational constants (GHz): 4.354, 1.893, 1.828

18
C[N+](C)([O-])CCO
H 1.9052 0.1350 0.9525
C -0.1485 0.7167 -0.6909
O -1.0559 -1.1640 0.4197
H 1.0867 -1.2320 1.7745
C -0.6044 0.7257 1.6906
H 1.4461 -1.3427 0.0477
H -1.2375 -1.3116 -1.3269
H 0.6221 1.4815 -0.5747
C 1.1778 -0.6698 0.8521
C 0.0726 -0.1059 -1.9467
H 1.0205 -0.6530 -1.8812
H -0.6405 0.0857 2.5654
N -0.1672 -0.1194 0.5547
H 0.1710 0.5940 -2.7779
H -1.1305 1.1822 -0.7402
H -1.6013 1.0825 1.4576
H 0.0872 1.5549 1.8357
O -1.0034 -0.9597 -2.2121

**C/N=C(/CBr)C(N)=O, C4H7BrN2O**

Rotational constants (GHz): 2.198, 0.820, 0.715

15
C/N=C(/CBr)C(N)=O
C -0.4096 -0.3097 0.3390
H -0.5417 -1.2440 2.2641
C 1.0928 -0.0965 0.3839
C -0.4918 -0.3194 -2.0200
N -1.1140 -0.4231 -0.7114
H -0.9249 0.5354 -2.5378
N 1.5241 1.1446 0.0481
H -2.1116 -0.7515 1.5353
C -1.0654 -0.5056 1.6655
O 1.8297 -1.0143 0.6839
H -0.7609 -1.2090 -2.5855
Br -0.9890 1.1539 2.6930
H 2.4955 1.3499 0.2066
H 0.8724 1.9079 0.0402
H 0.5943 -0.2186 -2.0048

**C/N=C(\CBr)C(N)=O, C4H7BrN2O**

Rotational constants (GHz): 1.913, 0.925, 0.691

15
C/N=C(\CBr)C(N)=O
N 0.2434 0.3308 -0.9518
H 0.0086 -1.7601 -1.7480
H 1.2430 1.8787 -1.9084
H -0.2162 2.3686 -1.0540
H -0.6537 -3.2215 -1.0418
H 1.2619 2.0113 -0.1404
H -0.9936 0.0739 2.1054
C 0.6623 1.7231 -1.0046
O -1.0820 -2.0898 1.1845
Br 1.4268 0.5129 2.3920
N -0.3499 -2.2704 -0.9611
C -0.2846 0.5743 1.4581
C -0.5817 -1.6056 0.1850
H -0.5238 1.6234 1.3299
C -0.1605 -0.1495 0.1552

**C=C[C@H]1CCCCN1, C7H13N**

Rotational constants (GHz): 4.242, 1.374, 1.135

21
C=C[C@H]1CCCCN1
C 1.1084 -0.5508 0.1201
H 0.4392 -0.7394 2.1526
H 0.4151 -0.1822 -2.6034
H -0.9645 -1.0791 -0.0065
H -1.5663 1.1052 -0.9114
H 2.0775 -0.1257 2.0043
C -0.2652 -0.4070 -0.5321
H 1.4244 -1.5930 0.0600
H 1.8206 0.0479 -0.4533
H -0.8284 -2.0621 -3.5469
H 1.2146 2.0352 1.1503
H -1.5475 -2.4297 -1.8848
C 1.0797 -0.0726 1.5675
N -0.6865 0.9892 -0.4258
C -0.2230 -0.7947 -1.9751
C -0.9023 -1.8138 -2.4981
C -0.8219 1.4217 0.9611
H -1.2005 2.4434 0.9656
H -1.5386 0.7968 1.5174
H 0.4352 1.6642 2.6888
C 0.5301 1.3466 1.6497

**N#C[C@H](CN)CF, C4H7FN2**

Rotational constants (GHz): 3.434, 2.051, 1.480

14
N#C[C@H](CN)CF
C 0.1409 -0.6924 1.4197
C -0.1022 -0.2787 -1.0676
H 1.7434 -0.5086 0.0207
H -1.2839 1.3902 -1.0244
F 0.1054 -2.0633 1.2278
H -2.0428 0.0710 -1.6031
N 1.0571 2.5118 0.5814
C 0.9506 1.3727 0.4131
H -0.2756 -1.3489 -1.1600
H -0.8775 -0.3385 1.5569
C 0.7608 -0.0619 0.1808
H 0.7402 -0.4904 2.3052
H 0.4679 0.0469 -1.9425
N -1.3844 0.3902 -0.9080

**C=CCO[C@H]1Cc2c(cccc2S(N)(=O)=O)[C@H](Cl)C1, C13H16ClNO3S**

Rotational constants (GHz): 0.389, 0.285, 0.189

35
C=CCO[C@H]1Cc2c(cccc2S(N)(=O)=O)[C@H](Cl)C1
S 1.4489 -2.2741 -1.0477
H 0.4357 0.2317 -1.3027
H -2.6479 2.4321 0.6793
C -0.4226 -0.7890 0.3774
C 2.1009 2.4222 -2.2158
H -2.9876 0.9445 -0.2075
H 0.7290 -1.9211 -3.1050
N 0.3810 -2.4141 -2.2941
C 0.4904 -2.8173 1.3981
C -1.0864 -1.4770 2.6047
C 1.3180 2.2299 0.1367
H -1.2450 -0.1900 -1.4981
H 1.0859 3.9629 -1.2084
Cl -3.6577 0.2160 2.3733
H 1.7484 1.2272 0.0612
H -1.0701 2.1927 -1.2140
H 1.8370 2.7595 0.9347
C 0.4077 -1.9239 0.3384
C -1.1811 -0.5823 1.5358
H -0.2030 -3.2704 3.3762
O -0.0351 2.1724 0.5762
H 2.2354 2.9804 -3.1313
H -1.6805 -1.2955 3.4895
H -1.5921 1.2856 2.4560
O 2.2504 -1.1267 -1.3492
C -0.9465 1.5627 -0.3276
H 2.4957 1.4141 -2.1771
C -2.2559 1.4491 0.4245
C -2.0424 0.6505 1.6978
C -0.5112 0.1772 -0.7758
H 0.1758 -3.3833 -2.4941
C -0.2630 -2.5867 2.5422
O 2.0613 -3.5409 -0.8090
H 1.1423 -3.6734 1.3172
C 1.4841 2.9552 -1.1618